**Computed bond dissociation enthalpies of C=Cc1ccc(CC)nn1 (isolated molecules, 298.15 K, ±0.02 eV)**

bond  radicals formed             bond dissociation enthalpy (eV)
C-C   [CH2]c1ccc(C=C)nn1 + [CH3]  3.405
C-H   C=Cc1ccc([CH]C)nn1 + [H]    3.776
C-C   C=Cc1cc[c]nn1 + [CH2]C      4.378
C-H   [CH2]Cc1ccc(C=C)nn1 + [H]   4.410
C-H   C=[C]c1ccc(CC)nn1 + [H]     4.619
C-H   C=Cc1[c]cc(CC)nn1 + [H]     4.768
C-H   [CH]=Cc1ccc(CC)nn1 + [H]    4.801
C-H   C=Cc1c[c]c(CC)nn1 + [H]     4.801
C-C   [CH]=C + CCc1cc[c]nn1       4.923